Computed geometry and vibrations (gas phase, Å, at the energy minimum)

CCO[C@H]1CC[C@@H]1Nc1nc(O)c(C(F)(F)F)cc1NN, C12H17F3N4O2

38
CCO[C@H]1CC[C@@H]1Nc1nc(O)c(C(F)(F)F)cc1NN C12H17F3N4O2
C 0.6701 -2.1836 -1.2094
N -0.4678 2.6619 -1.2859
C -1.3128 3.1984 0.9799
H 0.4556 2.3392 -1.5423
H 4.4004 -4.0375 -2.8103
H 4.2704 -3.7863 -1.0647
C -1.5673 2.7575 2.2848
H -0.2590 0.3370 -1.3953
N -0.7306 0.5902 1.7140
C -0.2855 -3.2999 -0.7287
N -0.5887 4.0108 -1.6892
C -1.2300 1.4504 2.5963
H 2.2377 -2.8473 -3.1516
F -2.4385 4.8719 2.7806
C -2.1752 3.6636 3.3040
C -0.7578 2.3405 0.0595
C -0.5132 1.0078 0.4722
H 0.3654 -1.8325 -2.2068
H 4.4814 -2.4021 -2.1406
O -1.4276 0.9914 3.8472
H -1.1453 0.0706 3.8422
C 2.5117 -3.2486 -2.1686
F -3.3313 3.1911 3.7850
H 0.6602 -1.4007 0.7914
C -1.1607 -2.1869 -0.1071
F -1.3723 3.8650 4.3556
O 2.0510 -2.3709 -1.1558
H 0.2026 -3.8975 0.0400
H -1.6232 -2.3726 0.8569
H -0.7345 -3.9492 -1.4747
C 4.0091 -3.3768 -2.0382
H -0.2688 4.6378 -0.9563
H -1.9124 -1.8266 -0.8090
H -1.5674 4.2005 -1.8551
H -1.5613 4.2137 0.7125
N -0.0036 0.1233 -0.4423
H 2.0267 -4.2250 -2.0617
C 0.0926 -1.2784 -0.1285

Harmonic vibrations (cm^-1): 18, 28, 38, 53, 62, 77, 87, 111, 136, 141, 153, 180, 196, 211, 242, 250, 278, 300, 332, 352, 357, 390, 400, 442, 447, 459, 478, 491, 512, 539, 551, 578, 599, 624, 646, 705, 715, 747, 774, 785, 794, 812, 825, 849, 913, 916, 926, 932, 953, 965, 1042, 1070, 1083, 1099, 1129, 1134, 1163, 1175, 1180, 1184, 1190, 1197, 1206, 1220, 1237, 1246, 1256, 1263, 1282, 1295, 1305, 1307, 1325, 1353, 1365, 1394, 1413, 1431, 1447, 1473, 1486, 1493, 1503, 1507, 1509, 1520, 1533, 1562, 1658, 1680, 1687, 2961, 2987, 3023, 3051, 3070, 3074, 3113, 3132, 3137, 3138, 3150, 3221, 3441, 3526, 3568, 3569, 3801
Zero-point energy: 795.1 kJ/mol
Entropy at 298.15 K (vibrations below 60 cm^-1 counted as 60): 624.4 J/(mol K)
Rotational constants (GHz): 0.586, 0.128, 0.115

CCO[C@H]1CC[C@]2(B(O)O)CSCN[C@]2(C#N)C1, C11H19BN2O3S

37
CCO[C@H]1CC[C@]2(B(O)O)CSCN[C@]2(C#N)C1 C11H19BN2O3S
H -2.1061 1.0916 2.4073
C -1.1097 1.1452 2.8388
H 3.7948 -1.2037 1.3469
O 2.2527 -0.4693 2.9919
C 0.0217 0.5897 0.7117
H 0.6171 0.5802 -4.6877
S -0.7638 -0.4430 3.6731
C 0.4146 -1.7750 -0.1186
H -1.5570 -1.5420 1.7160
H -1.1219 1.8989 3.6219
B 1.9360 -0.8627 1.7286
C 0.4424 -0.8651 1.1307
H -2.2185 -0.3101 -1.8169
C -1.2314 -0.3347 -1.3368
C -0.8988 -1.7474 -0.8936
C -1.2697 0.5964 -0.1262
H -1.7268 -2.1379 -0.2987
H 1.4641 -0.3016 3.5295
H -0.2425 -2.4088 2.4837
H 0.4192 2.3351 -4.5663
C 1.1110 1.1993 -0.0820
H -1.4934 1.1632 -3.4624
H -0.8136 -2.3779 -1.7783
C -0.5678 -1.4208 2.1561
H -0.5286 2.0812 -2.2926
O -0.2464 0.0275 -2.2821
C 0.5880 1.4215 -3.9979
N 1.9846 1.7291 -0.6238
H -2.0995 0.2718 0.5025
C -0.5101 1.2315 -2.9812
H 0.7418 1.7289 2.2581
H 0.6444 -2.7964 0.1924
H 1.2187 -1.4702 -0.7870
N -0.1565 1.5296 1.8347
O 2.9409 -1.2770 0.9139
H -1.4781 1.6263 -0.4133
H 1.5483 1.4967 -3.4923

Harmonic vibrations (cm^-1): 49, 64, 70, 91, 112, 120, 148, 159, 178, 193, 218, 234, 262, 278, 302, 312, 328, 350, 375, 396, 411, 450, 466, 492, 519, 538, 557, 576, 596, 609, 682, 690, 724, 748, 752, 774, 789, 825, 843, 869, 873, 898, 955, 969, 977, 1009, 1028, 1038, 1049, 1070, 1080, 1106, 1122, 1133, 1149, 1162, 1170, 1186, 1192, 1220, 1233, 1274, 1280, 1287, 1301, 1311, 1318, 1348, 1366, 1380, 1385, 1393, 1402, 1410, 1432, 1443, 1471, 1484, 1486, 1492, 1492, 1502, 1509, 1518, 1530, 2286, 2979, 2987, 3037, 3044, 3048, 3049, 3055, 3066, 3083, 3095, 3104, 3111, 3114, 3129, 3140, 3140, 3520, 3630, 3848
Zero-point energy: 813.7 kJ/mol
Entropy at 298.15 K (vibrations below 60 cm^-1 counted as 60): 558.0 J/(mol K)
Rotational constants (GHz): 0.640, 0.301, 0.278